## Reaction enthalpies from bond strengths, calculated (gas phase, 298.15 K, bond dissociation enthalpies in kcal/mol, ±0.6 kcal/mol)

C=CCN(C)C(=O)COC(C)=O + CCl -> C + C=CCN(CCl)C(=O)COC(C)=O
Broken: H-C in C=CCN(C)C(=O)COC(C)=O 93.1, C-Cl in CCl 83.6
Formed: H-C in C 104.7, C-Cl in C=CCN(CCl)C(=O)COC(C)=O 77.8
ΔH = 176.7 - 182.5 = -5.8 kcal/mol

C=CCN(C)C(=O)Cc1ccccc1 + ClCl -> Cl + C=CCN(CCl)C(=O)Cc1ccccc1
Broken: H-C in C=CCN(C)C(=O)Cc1ccccc1 93.3, Cl-Cl in ClCl 57.8
Formed: H-Cl in Cl 103.0, C-Cl in C=CCN(CCl)C(=O)Cc1ccccc1 79.4
ΔH = 151.1 - 182.4 = -31.3 kcal/mol